**Electron affinities of radicals, computed (gas phase, 298.15 K, ±1.8 kJ/mol)**

{"radical": "CP(C)C1=C[C](C=O)C1", "anion": "CP(C)C1=C[C-](C=O)C1", "electron_affinity_kj_per_mol": 183.5}
{"radical": "[CH2]S(=O)(=O)C1=CCC1", "anion": "[CH2-]S(=O)(=O)C1=CCC1", "electron_affinity_kj_per_mol": 229.5}
{"radical": "[CH2]S(=O)C1=CCC1", "anion": "[CH2-]S(=O)C1=CCC1", "electron_affinity_kj_per_mol": 184.5}
{"radical": "[CH2]S(=O)C1C=CC1", "anion": "[CH2-]S(=O)C1C=CC1", "electron_affinity_kj_per_mol": 173.1}
{"radical": "CS(=O)[C]1C=CC1", "anion": "CS(=O)[C-]1C=CC1", "electron_affinity_kj_per_mol": 139.1}
{"radical": "CSC1=CC([O])C1", "anion": "CSC1=CC([O-])C1", "electron_affinity_kj_per_mol": 207.9}